Enthalpies of isomers, calculated (isolated molecules, 298.15 K)

C11H11F2NO2 (±0.7 kcal/mol):

| isomer | enthalpy above the lowest of these (kcal/mol) |
| --- | --- |
| Nc1ccc(C(=O)CCC(=O)C(F)F)cc1 | 0.0 |
| COc1ccc([C@H]2NC(=O)[C@@H]2C(F)F)cc1 | 15.0 |
| C[C@H](O)c1cccc([C@@H](F)[C@@H](O)C#N)c1F | 17.0 |
| COc1cnc(/C=C/[C@H]2CO2)cc1C(F)F | 54.2 |

C10H12O2 (±0.2 kcal/mol):

| isomer | enthalpy above the lowest of these (kcal/mol) |
| --- | --- |
| C/C=C/[C@H](O)Oc1ccccc1 | 0.0 |
| C/C=C\[C@H](O)Oc1ccccc1 | 1.5 |

C7H14N2O2 (±0.5 kcal/mol):

| isomer | enthalpy above the lowest of these (kcal/mol) |
| --- | --- |
| NC(=O)[C@H]1CCC[C@@H](CO)N1 | 0.0 |
| CO[C@H]1CC(=O)N(N(C)C)C1 | 45.1 |